# Bonds broken and formed (calculated, isolated molecules, 298.15 K, bond dissociation enthalpies in kJ/mol, from a machine-learned potential, ±2 kJ/mol)

CS(=O)(=O)OCC1CO1 + chlorine, ClCl → hydrogen chloride, Cl + O=S(=O)(CCl)OCC1CO1; broken H-C in CS(=O)(=O)OCC1CO1 441, Cl-Cl in chlorine, ClCl 242; formed H-Cl in hydrogen chloride, Cl 431, C-Cl in O=S(=O)(CCl)OCC1CO1 347; ΔH 683 - 778 = -95 kJ/mol

OCc1ccc(S)cn1 + hydrogen fluoride, F → Fc1ccc(S)cn1 + methanol, CO; broken C-C in OCc1ccc(S)cn1 411, F-H in hydrogen fluoride, F 570; formed C-F in Fc1ccc(S)cn1 528, C-H in methanol, CO 402; ΔH 981 - 930 = 51 kJ/mol